# Calculated electron affinities of radicals (gas phase, 298.15 K, machine-learned potential, ±0.6 kcal/mol)

radical: anion, electron affinity (kcal/mol)
CN(C)[CH]C(=O)OCC=O: CN(C)[CH-]C(=O)OCC=O, 34.6
[CH2]C(=O)C=COCC(=C)c1ccc(C)cc1: C=C(COC=CC([CH2-])=O)c1ccc(C)cc1, 43.4
[O]c1ccc2c(C3CC3)c[nH]c2c1: [O-]c1ccc2c(C3CC3)c[nH]c2c1, 45.7
CN(C)CC(=O)O[CH]C=O: CN(C)CC(=O)O[CH-]C=O, 48.0
Oc1ccc2c(c1)[N]C=C2C1CC1: Oc1ccc2c(C3CC3)c[n-]c2c1, 51.3
C=CCC(O)C(O)[CH]C(=O)OC: C=CCC(O)C(O)[CH-]C(=O)OC, 51.3
C=CCC(O)C([O])CC(=O)OC: C=CCC(O)C([O-])CC(=O)OC, 65.4
C=CCC([O])C(O)CC(=O)OC: C=CCC([O-])C(O)CC(=O)OC, 65.6
C=CC(O)=CC(=O)[CH]c1ccncc1: C=CC(O)=CC(=O)[CH-]c1ccncc1, 65.8
C=CC([O])=CC(=O)Cc1ccncc1: C=CC([O-])=CC(=O)Cc1ccncc1, 76.8